Bond dissociation enthalpies (computed, isolated molecules, 298.15 K, from a machine-learned potential, ±2 kJ/mol)

CC=C=C[N+](=O)[O-]

| bond | radicals formed | bond dissociation enthalpy (kJ/mol) |
| --- | --- | --- |
| C-C | methyl radical, [CH3] + [CH]=C=C[N+](=O)[O-] | 338.9 |
| C-H | [CH2]C=C=C[N+](=O)[O-] + hydrogen atom, [H] | 374.1 |
| C-H | C[C]=C=C[N+](=O)[O-] + hydrogen atom, [H] | 359.4 |
| C-H | CC=C=[C][N+](=O)[O-] + hydrogen atom, [H] | 430.3 |
| C-N | [CH]=C=CC + O=[N+][O-] | 200.3 |

C#CCCC(O)C1CO1

| bond | radicals formed | bond dissociation enthalpy (kJ/mol) |
| --- | --- | --- |
| C-C | [C]#C + [CH2]CC(O)C1CO1 | 526.3 |
| C-C | C#C[CH2] + [CH2]C(O)C1CO1 | 336.1 |
| C-C | C#CC[CH2] + O[CH]C1CO1 | 359.1 |
| C-O | C#CCC[CH]C1CO1 + hydroxyl radical, [OH] | 400.0 |
| C-C | C#CCC[CH]O + [CH]1CO1 | 392.4 |
| C-H | [C]#CCCC(O)C1CO1 + hydrogen atom, [H] | 557.1 |
| C-H | C#C[CH]CC(O)C1CO1 + hydrogen atom, [H] | 375.2 |
| C-H | C#CC[CH]C(O)C1CO1 + hydrogen atom, [H] | 426.3 |
| C-H | C#CCC[C](O)C1CO1 + hydrogen atom, [H] | 387.0 |
| O-H | C#CCCC([O])C1CO1 + hydrogen atom, [H] | 455.1 |
| C-H | C#CCCC(O)[C]1CO1 + hydrogen atom, [H] | 434.5 |
| C-H | C#CCCC(O)C1[CH]O1 + hydrogen atom, [H] | 439.2 |

FC=CCF

| bond | radicals formed | bond dissociation enthalpy (kJ/mol) |
| --- | --- | --- |
| C-F | fluorine atom, [F] + [CH]=CCF | 519.0 |
| C-C | [CH]=CF + [CH2]F | 440.2 |
| C-F | [CH2]C=CF + fluorine atom, [F] | 404.5 |
| C-H | F[C]=CCF + hydrogen atom, [H] | 472.4 |
| C-H | FC=[C]CF + hydrogen atom, [H] | 474.8 |
| C-H | F[CH]C=CF + hydrogen atom, [H] | 358.5 |

CN(C)CC(=O)CF

| bond | radicals formed | bond dissociation enthalpy (kJ/mol) |
| --- | --- | --- |
| C-N | methyl radical, [CH3] + C[N]CC(=O)CF | 328.2 |
| C-N | C[N]C + [CH2]C(=O)CF | 296.5 |
| C-C | [CH2]N(C)C + O=[C]CF | 314.1 |
| C-C | CN(C)C[C]=O + [CH2]F | 336.8 |
| C-F | [CH2]C(=O)CN(C)C + fluorine atom, [F] | 428.3 |
| C-H | [CH2]N(C)CC(=O)CF + hydrogen atom, [H] | 390.0 |
| C-H | CN(C)[CH]C(=O)CF + hydrogen atom, [H] | 311.6 |
| C-H | CN(C)CC(=O)[CH]F + hydrogen atom, [H] | 379.0 |

OCC1CCCCC1O

| bond | radicals formed | bond dissociation enthalpy (kJ/mol) |
| --- | --- | --- |
| C-O | hydroxyl radical, [OH] + [CH2]C1CCCCC1O | 402.2 |
| C-C | [CH2]O + OC1[CH]CCCC1 | 369.5 |
| C-O | OCC1[CH]CCCC1 + hydroxyl radical, [OH] | 409.7 |
| O-H | [O]CC1CCCCC1O + hydrogen atom, [H] | 442.7 |
| C-H | O[CH]C1CCCCC1O + hydrogen atom, [H] | 391.2 |
| C-H | OC[C]1CCCCC1O + hydrogen atom, [H] | 414.3 |
| C-H | OCC1[CH]CCCC1O + hydrogen atom, [H] | 414.4 |
| C-H | OCC1C[CH]CCC1O + hydrogen atom, [H] | 417.4 |
| C-H | OCC1CC[CH]CC1O + hydrogen atom, [H] | 415.3 |
| C-H | OCC1CCC[CH]C1O + hydrogen atom, [H] | 419.0 |
| C-H | OCC1CCCC[C]1O + hydrogen atom, [H] | 389.0 |
| O-H | [O]C1CCCCC1CO + hydrogen atom, [H] | 441.7 |

N#CCC(=O)CCC(=O)c1ccc(Cl)cc1

| bond | radicals formed | bond dissociation enthalpy (kJ/mol) |
| --- | --- | --- |
| C-C | [C]#N + [CH2]C(=O)CCC(=O)c1ccc(Cl)cc1 | 476.5 |
| C-C | [CH2]C#N + O=[C]CCC(=O)c1ccc(Cl)cc1 | 323.1 |
| C-C | N#CC[C]=O + [CH2]CC(=O)c1ccc(Cl)cc1 | 373.4 |
| C-C | [CH2]C(=O)CC#N + [CH2]C(=O)c1ccc(Cl)cc1 | 338.4 |
| C-C | [CH2]CC(=O)CC#N + O=[C]c1ccc(Cl)cc1 | 364.2 |
| C-C | N#CCC(=O)CC[C]=O + Clc1cc[c]cc1 | 421.4 |
| C-Cl | N#CCC(=O)CCC(=O)c1cc[c]cc1 + chlorine atom, [Cl] | 405.3 |
| C-H | N#C[CH]C(=O)CCC(=O)c1ccc(Cl)cc1 + hydrogen atom, [H] | 384.2 |
| C-H | N#CCC(=O)[CH]CC(=O)c1ccc(Cl)cc1 + hydrogen atom, [H] | 395.1 |
| C-H | N#CCC(=O)C[CH]C(=O)c1ccc(Cl)cc1 + hydrogen atom, [H] | 396.5 |
| C-H | N#CCC(=O)CCC(=O)c1[c]cc(Cl)cc1 + hydrogen atom, [H] | 469.2 |
| C-H | N#CCC(=O)CCC(=O)c1c[c]c(Cl)cc1 + hydrogen atom, [H] | 479.7 |

CN1CCN(C=O)CC1

| bond | radicals formed | bond dissociation enthalpy (kJ/mol) |
| --- | --- | --- |
| C-N | methyl radical, [CH3] + O=CN1CC[N]CC1 | 339.9 |
| C-N | CN1CC[N]CC1 + formyl radical, [CH]=O | 397.0 |
| C-H | [CH2]N1CCN(C=O)CC1 + hydrogen atom, [H] | 391.0 |
| C-H | CN1[CH]CN(C=O)CC1 + hydrogen atom, [H] | 389.5 |
| C-H | CN1C[CH]N(C=O)CC1 + hydrogen atom, [H] | 395.0 |
| C-H | CN1CCN([C]=O)CC1 + hydrogen atom, [H] | 394.4 |

CC(=COC(F)(F)F)c1ccc(C)cc1

| bond | radicals formed | bond dissociation enthalpy (kJ/mol) |
| --- | --- | --- |
| C-C | methyl radical, [CH3] + Cc1ccc([C]=COC(F)(F)F)cc1 | 401.2 |
| C-O | [CH]=C(C)c1ccc(C)cc1 + [O]C(F)(F)F | 460.7 |
| C-O | CC(=C[O])c1ccc(C)cc1 + F[C](F)F | 297.5 |
| C-F | CC(=CO[C](F)F)c1ccc(C)cc1 + fluorine atom, [F] | 535.0 |
| C-C | C[C]=COC(F)(F)F + Cc1cc[c]cc1 | 486.8 |
| C-C | CC(=COC(F)(F)F)c1cc[c]cc1 + methyl radical, [CH3] | 433.9 |
| C-H | [CH2]C(=COC(F)(F)F)c1ccc(C)cc1 + hydrogen atom, [H] | 366.4 |
| C-H | CC(=[C]OC(F)(F)F)c1ccc(C)cc1 + hydrogen atom, [H] | 468.5 |
| C-H | CC(=COC(F)(F)F)c1[c]cc(C)cc1 + hydrogen atom, [H] | 469.0 |
| C-H | CC(=COC(F)(F)F)c1c[c]c(C)cc1 + hydrogen atom, [H] | 471.0 |
| C-H | [CH2]c1ccc(C(C)=COC(F)(F)F)cc1 + hydrogen atom, [H] | 371.5 |